Reaction enthalpies from bond strengths, calculated (gas phase, 298.15 K, bond dissociation enthalpies in kJ/mol, machine-learned potential, ±2 kJ/mol)

CC(C)c1cnc(F)cn1 + hydrogen sulfide, S -> CC(C)S + Fc1cnccn1: ΔH 33.5 kJ/mol
  broken: C-C in CC(C)c1cnc(F)cn1 420.5, S-H in hydrogen sulfide, S 380.5
  formed: C-S in CC(C)S 308.3, C-H in Fc1cnccn1 459.2